# Calculated enthalpies of isomers of C9H16O (isolated molecules, 298.15 K, ±0.2 kcal/mol)

isomer	relative enthalpy (kcal/mol)
C=CO[C@H](/C=C\CC)CC	0.8
C=CO[C@H](/C=C/CC)CC	0.0